Geometry (computed, isolated molecules, Å, at the energy minimum)

**NNc1cc([N+](=O)[O-])cc2nnc(/N=N/Cc3nnon3)cc12, C10H8N10O3**

31
NNc1cc([N+](=O)[O-])cc2nnc(/N=N/Cc3nnon3)cc12
H 4.3339 -0.8292 0.8538
H -2.4416 -0.0928 -4.5151
H -0.9953 0.1509 -0.3498
C -2.4783 -0.8435 -3.7274
C 0.8406 0.7560 1.7055
C 0.3664 -0.8999 -1.5931
O 5.3122 -0.0727 2.9270
O -5.8666 -0.4517 -2.7504
N 2.5426 -1.2225 -0.9633
N -4.2074 -1.6191 -2.0591
C 1.8963 0.8600 2.5800
N -0.4099 1.2760 1.9829
C 1.0277 0.0324 0.4784
H -0.9588 1.5395 1.1839
C -3.8441 -0.8433 -3.1440
C 3.1357 0.2766 2.2448
C 0.0233 -0.1866 -0.4694
N -5.4152 -1.3867 -1.8199
N -0.5666 -1.2397 -2.6204
H -2.2202 -1.8233 -4.1289
H 1.8090 1.3712 3.5239
N -0.5854 2.1916 3.0322
C 3.3746 -0.3974 1.0867
C 2.2937 -0.5234 0.1807
O 3.9937 1.0248 4.2509
N 1.5934 -1.4143 -1.8285
N -4.8392 -0.1276 -3.5692
H -0.6205 1.6819 3.9046
N -1.5226 -0.4478 -2.6862
N 4.2347 0.4194 3.2158
H 0.1939 2.8411 3.0736

Rotational constants (GHz): 0.594, 0.104, 0.091

**NNc1cc([N+](=O)[O-])ccc1NCOc1occc1C(=O)O, C12H12N4O6**

34
NNc1cc([N+](=O)[O-])ccc1NCOc1occc1C(=O)O
H -0.7828 2.0769 -0.2089
C 0.5363 -1.3610 -3.5239
N -0.0180 -2.4434 3.2783
H 1.4406 -0.4948 3.3908
C 1.0773 1.1234 -2.9159
C -0.1243 -0.4955 1.9260
C -0.7602 0.2391 0.9029
H -0.0340 -3.4372 3.1063
N -1.8196 -0.3995 0.2381
C -2.5745 0.2715 -0.7501
H 1.4490 -1.6500 -4.0118
H -0.7817 -3.1618 -3.4930
C 0.7137 2.1026 1.3155
H -2.9916 1.1927 -0.3558
O 2.2860 0.8953 -3.4773
C -0.5399 -2.1366 -3.2898
N 2.4566 1.9383 3.0314
C 0.2323 -0.0637 -2.9774
H -1.6337 -1.3720 0.0392
H 1.0653 3.0951 1.0868
H -3.3628 -0.3886 -1.1006
O 2.7909 3.0800 2.7464
H 2.7804 1.7185 -3.3804
H -0.5444 -2.2495 4.1226
C 1.3339 1.3528 2.2959
N -0.5969 -1.8002 2.1588
O 2.9960 1.2536 3.8903
C -1.0287 -0.1688 -2.4680
O 0.7774 2.1849 -2.4286
O -1.5194 -1.4140 -2.6385
H -1.6099 -1.8129 2.1649
C 0.9370 0.0600 2.6178
C -0.3397 1.5310 0.6095
O -1.8106 0.7337 -1.9015

Rotational constants (GHz): 0.390, 0.197, 0.158

**NNc1cc2c([nH]1)CCCCN2, C8H14N4**

26
NNc1cc2c([nH]1)CCCCN2
C -0.2006 -1.6218 -2.1445
C -1.2614 -1.0099 0.8425
H -1.8598 -3.0444 0.5695
H -2.2689 -0.6240 0.6476
H 0.2273 0.8577 2.3314
H -1.3776 -3.3411 -1.7330
H -0.3168 -1.8657 -3.2007
H 1.5729 2.0402 -1.4436
H 0.2806 0.2491 -2.8019
N 1.2873 3.1310 2.5729
H -0.1337 -2.7771 0.3703
H 2.2543 3.3872 0.7921
H 0.7667 -2.0237 -1.8106
N -0.2366 -0.1676 -2.0436
N 1.9474 2.6443 1.4055
C 1.1358 1.7507 0.6867
C 0.1838 0.3832 -0.8187
C 1.0552 1.5068 -0.6636
H -1.1900 -1.1574 1.9228
C -1.3136 -2.3142 -1.3658
C -1.1197 -2.3615 0.1471
C -0.2384 -0.0104 0.4269
N 0.3725 0.8404 1.3393
H -2.2619 -1.8263 -1.6055
H 1.9998 3.4286 3.2226
H 0.6955 3.9260 2.3540

Rotational constants (GHz): 2.284, 0.551, 0.461

**NNc1cc2c(c(C(F)(F)F)c1)NCN2, C8H9F3N4**

24
NNc1cc2c(c(C(F)(F)F)c1)NCN2
C -0.5824 -1.5618 0.2802
C 0.9625 2.4379 -0.0317
N -0.6335 0.9902 -2.2314
F 1.9161 2.6975 0.8657
C -0.7423 -0.8278 -0.8688
C 0.6306 0.2994 1.2476
C -0.9956 -0.1677 -3.0507
H -1.7995 0.0807 -3.7395
H 1.1970 0.7373 2.0540
H -0.3929 -2.4603 2.6287
H -0.1332 -0.5511 -3.6170
N -1.4472 -1.1282 -2.0406
F 1.4867 2.6959 -1.2472
C 0.1213 -0.9845 1.3580
H -0.9796 -2.5652 0.3660
F -0.0062 3.3456 0.1561
N 0.5890 -1.1343 3.7314
H 1.5787 -0.9389 3.7870
C -0.2336 0.4746 -0.9903
H -1.4232 -2.0918 -2.3318
N 0.3317 -1.7731 2.5003
H 0.0954 -0.2472 3.7769
H 0.0078 1.6348 -2.6647
C 0.4524 1.0379 0.0619

Rotational constants (GHz): 0.683, 0.571, 0.331

**NNc1cc2ccccc2cn1, C9H9N3**

21
NNc1cc2ccccc2cn1
C -1.5833 -0.6335 1.1356
H -1.5332 0.5089 -1.3534
N 0.6076 1.2163 -2.8587
N -0.5181 1.8868 -3.3597
C 0.8325 -0.4723 0.8961
H 1.4717 1.6843 -3.0756
C 0.9851 -1.0576 2.1736
H -2.5761 -0.4701 0.7383
C -0.1190 -1.4170 2.9020
H -2.2770 -1.4882 2.9538
H -0.9821 2.3992 -2.6155
C 0.5955 0.6736 -1.5878
H -1.1696 1.2032 -3.7205
H -0.0082 -1.8640 3.8792
N 1.8430 0.4692 -1.0812
C -1.4121 -1.2011 2.3722
C -0.5605 0.3403 -0.9144
C 1.9380 -0.0801 0.1028
H 1.9823 -1.2146 2.5638
C -0.4581 -0.2514 0.3629
H 2.9415 -0.2320 0.4862

Rotational constants (GHz): 2.424, 0.622, 0.498

**NNc1cc2ncsc2cc1C(=O)Oc1cccc(C(N)=O)c1, C15H12N4O3S**

35
NNc1cc2ncsc2cc1C(=O)Oc1cccc(C(N)=O)c1
H 0.1212 2.5361 3.5370
O -0.0887 1.3561 -0.0732
N 1.8300 1.5558 -1.9239
S 1.1944 -4.1868 -3.0306
N 2.7791 -2.5662 -4.3020
C -1.6897 -0.1713 1.4015
H -0.0400 0.6442 2.4856
C -3.0505 -0.4180 1.3538
C -1.1093 0.4970 2.4681
O -1.9497 1.7364 5.7457
H 3.5077 2.1366 -2.7984
C -1.9214 0.9407 3.5077
H -0.2171 -2.4113 -0.9390
H -3.8938 1.0233 4.3140
C -1.3710 1.6959 4.6773
C 2.3834 -3.7959 -4.2313
H 3.0318 0.0674 -3.7745
C -3.2918 0.6855 3.4836
O -0.9092 -0.6919 0.3738
C 0.6753 -0.5129 -1.3530
H -4.9140 -0.1842 2.3859
H 2.1938 2.1925 -3.7770
N 2.5222 2.3642 -2.8321
C 1.2092 -2.5244 -2.5480
C 1.6078 0.2237 -2.1542
C -0.1122 0.1705 -0.3138
N -0.1718 2.3157 4.4708
H -3.4655 -0.9439 0.5065
C 2.3175 -0.4478 -3.1522
C 0.4897 -1.8798 -1.5563
C -3.8516 0.0099 2.4092
H 0.1347 2.9267 5.2071
H 2.7612 -4.5721 -4.8797
C 2.1207 -1.8105 -3.3458
H 1.1678 2.0388 -1.3425

Rotational constants (GHz): 0.482, 0.106, 0.093